**Conformers, calculated (gas phase, atoms numbered as in the SMILES, hydrogens last, ±0.1 kcal/mol)**

CSCB(C)C:

conformer: shape, energy above the lowest (kcal/mol)
- 1: C1-S2-C3-B4 -100°; S2-C3-B4-C5 96°, 0.00
- 2: C1-S2-C3-B4 180°; S2-C3-B4-C5 0°, 1.78
- 3: C1-S2-C3-B4 -180°; S2-C3-B4-C5 -180°, 2.49
- 4: C1-S2-C3-B4 71°; S2-C3-B4-C5 22°, 3.11

O=C(Cc1ccncc1)[C@H](O)[C@H]1CO1:

- 1: O1-C2-C3-C4 -109°; C2-C3-C4-C5 76°; O1-C2-C10-O11 4°; C2-C10-O11-H22 -2°; C2-C10-C12-C13 -146°; hydrogen bond O11-H···O1 1.99 Å, 0.00
- 2: O1-C2-C3-C4 -103°; C2-C3-C4-C5 61°; O1-C2-C10-O11 -173°; C2-C10-O11-H22 -160°; C2-C10-C12-C13 89°; hydrogen bond O11-H···O14 2.15 Å, 0.50
- 3: O1-C2-C3-C4 -20°; C2-C3-C4-C5 73°; O1-C2-C10-O11 -1°; C2-C10-O11-H22 3°; C2-C10-C12-C13 -145°; hydrogen bond O11-H···O1 1.99 Å, 1.56

COC(=O)C/N=C/F:

- 1: C1-O2-C3-O4 1°; O2-C3-C5-N6 -153°; C3-C5-N6-C7 -69°, 0.00
- 2: C1-O2-C3-O4 -2°; O2-C3-C5-N6 -43°; C3-C5-N6-C7 115°, 0.52
- 3: C1-O2-C3-O4 -180°; O2-C3-C5-N6 -167°; C3-C5-N6-C7 -54°, 7.95

CCc1ccnc(OC)c1:

- 1: C1-C2-C3-C4 78°; N6-C7-O8-C9 -1°, 0.00
- 2: C1-C2-C3-C4 71°; N6-C7-O8-C9 0°, 0.03
- 3: C1-C2-C3-C4 -33°; N6-C7-O8-C9 0°, 0.80

C[C@H](c1nnon1)[C@@H]1CNCC[C@]1(C)O:

- 1: C1-C2-C3-N4 -50°; C1-C2-C8-C9 45°; C12-C13-O15-H31 59°; C2 on C8 equatorial; C14 on C13 equatorial; O15 on C13 axial, 0.00
- 2: C1-C2-C3-N4 -51°; C1-C2-C8-C9 -159°; C12-C13-O15-H31 152°; C2 on C8 equatorial; C14 on C13 equatorial; O15 on C13 axial; hydrogen bond O15-H···N4 2.18 Å, 0.83
- 3: C1-C2-C3-N4 -57°; C1-C2-C8-C9 -152°; C12-C13-O15-H31 -47°; C2 on C8 axial; C14 on C13 axial; O15 on C13 equatorial; hydrogen bond O15-H···N4 2.09 Å, 1.86
- 4: C1-C2-C3-N4 157°; C1-C2-C8-C9 -152°; C12-C13-O15-H31 -51°; hydrogen bond O15-H···N10 2.05 Å, 2.42
- 5: C1-C2-C3-N4 -40°; C1-C2-C8-C9 63°; C12-C13-O15-H31 65°; C2 on C8 axial; C14 on C13 axial; O15 on C13 equatorial, 2.71

C[C@H](c1nnon1)[C@@H]1CNCC[C@@]1(C)O:

- 1: C1-C2-C3-N4 -64°; C1-C2-C8-C9 -58°; C12-C13-O15-H31 55°; C2 on C8 equatorial; C14 on C13 axial; O15 on C13 equatorial, 0.00
- 2: C1-C2-C3-N4 -74°; C1-C2-C8-C9 -39°; C12-C13-O15-H31 -66°; C2 on C8 axial; C14 on C13 equatorial; O15 on C13 axial, 1.11
- 3: C1-C2-C3-N4 -56°; C1-C2-C8-C9 -52°; C12-C13-O15-H31 -148°; C2 on C8 equatorial; C14 on C13 axial; O15 on C13 equatorial, 1.40
- 4: C1-C2-C3-N4 -56°; C1-C2-C8-C9 35°; C12-C13-O15-H31 54°; C2 on C8 equatorial; C14 on C13 axial; O15 on C13 equatorial, 1.63
- 5: C1-C2-C3-N4 -64°; C1-C2-C8-C9 34°; C12-C13-O15-H31 -63°; C2 on C8 equatorial; C14 on C13 axial; O15 on C13 equatorial, 2.49